Computed conformers of C=COc1ccc(C(=O)O[C@@H]2C[C@H](O)[C@@H]2C)nn1 (gas phase, atoms numbered as in the SMILES, hydrogens last, from a machine-learned potential, ±0.1 kcal/mol)

conformer	shape	relative energy (kcal/mol)
1	C1-C2-O3-C4 -178°; C2-O3-C4-C5 -179°; C6-C7-C8-O9 12°; C7-C8-O10-C11 -170°; C8-O10-C11-C12 -176°	0.00
2	C1-C2-O3-C4 175°; C2-O3-C4-C5 179°; C6-C7-C8-O9 2°; C7-C8-O10-C11 -178°; C8-O10-C11-C12 178°	0.04
3	C1-C2-O3-C4 177°; C2-O3-C4-C5 177°; C6-C7-C8-O9 -2°; C7-C8-O10-C11 180°; C8-O10-C11-C12 178°	0.06
4	C1-C2-O3-C4 179°; C2-O3-C4-C5 179°; C6-C7-C8-O9 1°; C7-C8-O10-C11 180°; C8-O10-C11-C12 -75°	0.61
5	C1-C2-O3-C4 178°; C2-O3-C4-C5 180°; C6-C7-C8-O9 -177°; C7-C8-O10-C11 -180°; C8-O10-C11-C12 178°	1.57